# Calculated conformers of CSc1ncc(Oc2nccs2)n1C#N (isolated molecules, atoms numbered as in the SMILES, hydrogens last, from a machine-learned potential, ±0.4 kJ/mol)

conformer	shape	energy above the lowest (kJ/mol)
1	C1-S2-C3-N4 1°; C5-C6-O7-C8 -112°; C6-O7-C8-N9 -1°	0.0
2	C1-S2-C3-N4 0°; C5-C6-O7-C8 2°; C6-O7-C8-N9 -2°	0.3
3	C1-S2-C3-N4 0°; C5-C6-O7-C8 101°; C6-O7-C8-N9 174°	7.8